## Geometry, calculated (isolated molecules, Å, at the energy minimum)

13
C6H5FO
C 0.2638 -3.2339 1.3110
C -0.4029 1.2210 -0.8219
F 0.3757 1.0151 -1.9430
O -0.4329 2.9746 0.8028
C 0.2548 -2.2500 0.6117
H -1.4099 1.4878 -1.1477
H 0.8596 -1.1528 -1.1345
C 0.2667 -1.1024 -0.2316
C 0.1828 2.3928 -0.0503
H 0.2688 -4.0953 1.9312
H -1.0231 0.0868 0.9461
H 1.2207 2.6485 -0.3224
C -0.4241 0.0077 0.0486
SMILES: C#C/C=C/[C@H](F)C=O

13
C6H5FO
C 0.4430 1.6955 0.5548
H -1.4441 2.0848 -0.3859
H -0.2513 -1.3338 1.4454
O -0.5479 -3.0132 0.3598
C 0.1804 -0.9730 -0.6885
H 2.2111 2.2819 1.8510
C 1.3848 2.0052 1.2444
C -0.8027 0.1416 -0.8454
C -0.6738 1.3375 -0.2557
H -1.6751 -0.0822 -1.4440
H 1.1749 -0.5764 -0.4666
C -0.2403 -1.8587 0.4738
F 0.2411 -1.7091 -1.8433
SMILES: C#C/C=C\[C@H](F)C=O

15
C6H7NO
H 0.9484 2.6948 0.3331
H -3.4388 -3.3770 0.4813
H -1.6638 0.5322 0.5438
C 0.1219 -0.5188 0.2489
C -1.2034 -0.4377 0.4114
H 2.5463 -0.4363 -0.9997
O 2.0896 1.3205 -1.8653
H -0.1161 2.0740 -0.7050
C -2.0487 -1.5843 0.4397
C 1.0275 0.6808 0.2004
C -2.7904 -2.5369 0.4653
C 1.9686 0.5063 -0.9865
H 0.5885 -1.4904 0.1351
H 1.6699 0.6444 1.0899
N 0.3006 1.9285 0.2076
SMILES: C#C/C=C/[C@H](N)C=O

13
C6H6O
C -0.4193 0.1294 -2.8948
C 0.3261 -0.6951 0.7249
H 0.4070 2.4465 -0.7589
H 0.7372 1.3755 1.3535
C 0.4726 0.7701 0.4977
H -0.0947 -1.1952 -0.1504
C -0.0956 0.6897 -1.8748
H 1.3019 -1.1649 0.8956
O -1.0162 -0.2219 2.6635
H -0.6711 -2.1153 2.0966
H -0.7050 -0.3593 -3.7926
C -0.5236 -1.0349 1.9216
C 0.2806 1.3753 -0.6819
SMILES: C#C/C=C\CC=O

17
C8H7NO
C 0.6616 1.5806 0.9318
C -0.4932 -1.4563 -0.5937
H 1.4534 0.5956 -0.7395
N 2.8594 2.7767 1.5928
H 0.3403 -2.8174 2.7733
O -1.2643 -0.0651 -2.8606
C -1.1437 0.6071 -1.8688
H -0.1893 1.7606 1.5747
C 0.5757 0.7690 -0.1266
C -0.6825 0.0620 -0.5275
H 0.2959 -1.6919 -1.3085
C 1.8814 2.2366 1.2873
C -0.1671 -2.0115 0.7166
H -1.3612 1.6893 -1.8824
C 0.1010 -2.4322 1.8134
H -1.4037 -1.9121 -0.9806
H -1.4639 0.3088 0.1982
SMILES: C#CC[C@H](C=O)/C=C/C#N

19
C8H8O3
C -0.6865 0.3441 -0.2877
H 0.0132 1.1798 -0.2303
H 4.0755 -0.0187 -1.2713
H 1.7477 -2.1726 -0.0282
C 2.2601 -0.2515 -0.9139
O 1.9676 0.8017 -1.4293
O -2.3348 0.3769 -2.0399
H -0.5315 -1.7118 0.4693
H -0.3764 0.1960 -2.4805
H -2.5651 -0.2761 0.5616
H -2.3942 1.4524 0.3997
C -1.0000 0.6889 3.1933
C -1.1728 0.3033 -1.7283
C -1.8565 0.5458 0.6730
C 1.3314 -1.2116 -0.2909
C 0.0540 -0.9319 -0.0052
H -0.6575 0.7500 4.1961
O 3.5308 -0.6937 -0.8472
C -1.4051 0.6291 2.0599
SMILES: C#CC[C@H](C=O)/C=C\C(=O)O